Calculated tautomeric equilibria (isolated molecules, 298.15 K, machine-learned potential, ±0.5 kcal/mol)

tautomer A	tautomer B	ΔH (A to B) (kcal/mol)	ΔG (A to B) (kcal/mol)	B at equilibrium (%)
COC(=O)C(O)C(=O)OCCl	COC(=O)C(=O)C(O)OCCl	15.8	15.8	<1
COC(=O)C(O)C(=O)OCCl	COC(O)C(=O)C(=O)OCCl	19.4	19.2	<1
COC(=O)C(O)C(=O)OCCl	COC(O)=C(O)C(=O)OCCl	15.2	15.4	<1
COC(=O)C(O)C(=O)OCCl	COC(=O)C(O)=C(O)OCCl	13.2	14.0	<1
COC(=O)C(O)C(=O)OCF	COC(O)=C(O)C(=O)OCF	13.1	13.6	<1
COC(=O)C(O)C(=O)OCF	COC(=O)C(O)=C(O)OCF	12.6	13.2	<1
COC(=O)C(O)C(=O)OCF	COC(=O)C(=O)C(O)OCF	15.3	15.5	<1
COC(=O)C(O)C(=O)OCF	COC(O)C(=O)C(=O)OCF	19.0	18.9	<1
COC(=O)C(O)C(=O)OCN	COC(O)=C(O)C(=O)OCN	13.7	14.3	<1
COC(=O)C(O)C(=O)OCN	COC(=O)C(=O)C(O)OCN	17.9	17.7	<1
COC(=O)C(O)C(=O)OCN	COC(=O)C(O)=C(O)OCN	12.1	13.3	<1
COC(=O)C(O)C(=O)OCN	COC(O)C(=O)C(=O)OCN	19.5	19.3	<1
COC(=O)C(O)C(=O)OCN(C)C	COC(=O)C(O)=C(O)OCN(C)C	16.4	16.8	<1
COC(=O)C(O)C(=O)OCN(C)C	COC(O)=C(O)C(=O)OCN(C)C	14.9	14.9	<1
COC(=O)C(O)C(=O)OCN(C)C	COC(O)C(=O)C(=O)OCN(C)C	21.0	20.8	<1
COC(=O)C(O)C(=O)OCN(C)C	COC(=O)C(=O)C(O)OCN(C)C	19.1	18.6	<1
COC(=O)C(O)C(=O)OCO	COC(=O)C(=O)C(O)OCO	18.0	17.7	<1
COC(=O)C(O)C(=O)OCO	COC(O)C(=O)C(=O)OCO	19.1	19.0	<1
COC(=O)C(O)C(=O)OCO	COC(=O)C(O)=C(O)OCO	17.4	18.0	<1
COC(=O)C(O)C(=O)OCO	COC(O)=C(O)C(=O)OCO	13.3	13.9	<1
COC(=O)C(O)C(=O)OCOC(C)=O	C=C(O)OCOC(=O)C(=O)C(O)OC	45.1	45.0	<1
COC(=O)C(O)C(=O)OCOC(C)=O	COC(=O)C(=O)C(O)OCOC(C)=O	16.9	16.5	<1
COC(=O)C(O)C(=O)OCOC(C)=O	COC(O)C(=O)C(=O)OCOC(C)=O	19.9	19.1	<1
COC(=O)C(O)C(=O)OCOC(C)=O	C=C(O)OCOC(=O)C(O)C(=O)OC	25.4	25.5	<1
COC(=O)C(O)C(=O)OCS(C)(=O)=O	COC(O)C(=O)C(=O)OCS(C)(=O)=O	20.7	19.9	<1
COC(=O)C(O)C(=O)OCS(C)(=O)=O	COC(=O)C(O)=C(O)OCS(C)(=O)=O	14.4	15.2	<1
COC(=O)C(O)C(=O)OCS(C)(=O)=O	COC(=O)C(=O)C(O)OCS(C)(=O)=O	16.7	16.5	<1
COC(=O)C(O)C(=O)OCS(C)(=O)=O	COC(O)=C(O)C(=O)OCS(C)(=O)=O	14.9	14.8	<1
COC(=O)C(O)C(C)(C)C	COC(O)C(=O)C(C)(C)C	14.5	14.4	<1
COC(=O)C(O)C(C)(C)C	COC(O)=C(O)C(C)(C)C	29.2	29.1	<1